Calculated positions (pm) and forces (nN, ±0.014), distorted molecules. Atoms in the order of the SMILES, hydrogens last

# C#CC[C@H](O)[C@H](O)CC(=O)O

Energy above the relaxed shape: 213 zJ

| atom | x (pm) | y (pm) | z (pm) | Fx (nN) | Fy (nN) | Fz (nN) |
| --- | --- | --- | --- | --- | --- | --- |
| C1 | -49.5 | 265.4 | -178.2 | 6.336 | 7.970 | -14.839 |
| C2 | -82.9 | 210.5 | -86.1 | -6.225 | -8.814 | 17.269 |
| C3 | -138.2 | 149.2 | 45.2 | 4.317 | 2.055 | -1.803 |
| C4 | -149.6 | -0.3 | 35.3 | -3.251 | -1.489 | -5.713 |
| O5 | -242.6 | -42.1 | 128.9 | -1.811 | -0.682 | -0.502 |
| C6 | -24.6 | -87.9 | 45.4 | -2.035 | 1.911 | 2.916 |
| O7 | 16.3 | -57.2 | 178.7 | 0.815 | -1.389 | 0.712 |
| C8 | 82.7 | -54.9 | -46.2 | 1.276 | 3.572 | -5.168 |
| C9 | 205.5 | -131.9 | -27.1 | 3.494 | -5.660 | -0.404 |
| O10 | 228.5 | -205.7 | 69.7 | -0.491 | 2.887 | -2.473 |
| O11 | 293.4 | -137.3 | -139.3 | -2.806 | 1.148 | 3.147 |
| H12 | -0.5 | 305.8 | -265.2 | -0.845 | -0.088 | 0.690 |
| H13 | -67.6 | 171.1 | 133.4 | -1.957 | 0.248 | -2.046 |
| H14 | -236.8 | 193.3 | 55.3 | 0.031 | -0.287 | 0.757 |
| H15 | -202.9 | -22.5 | -68.5 | 1.927 | 0.521 | 2.882 |
| H16 | -196.2 | -55.4 | 209.0 | 1.108 | -0.334 | 2.175 |
| H17 | -57.2 | -190.5 | 33.6 | -0.022 | -0.571 | 0.303 |
| H18 | 91.0 | -115.6 | 199.1 | -0.348 | 0.278 | -0.023 |
| H19 | 47.8 | -62.1 | -154.5 | 0.944 | -0.146 | 1.996 |
| H20 | 113.6 | 52.4 | -37.2 | -0.617 | -1.041 | 0.067 |
| H21 | 363.9 | -195.7 | -109.5 | 0.159 | -0.092 | 0.053 |

# C#CC/C=N/C(=O)CC(C)C

Energy above the relaxed shape: 80 zJ

| atom | x (pm) | y (pm) | z (pm) | Fx (nN) | Fy (nN) | Fz (nN) |
| --- | --- | --- | --- | --- | --- | --- |
| C1 | 52.6 | -121.0 | -490.3 | 0.019 | 0.049 | 0.038 |
| C2 | 84.8 | -25.2 | -424.7 | -0.010 | -0.036 | -0.086 |
| C3 | 123.4 | 88.5 | -341.3 | -0.070 | -0.203 | -0.095 |
| C4 | 124.5 | 51.4 | -195.9 | -0.082 | 0.067 | 0.039 |
| N5 | 60.3 | 119.8 | -110.4 | 1.131 | -0.082 | 0.836 |
| C6 | 82.1 | 77.8 | 29.4 | -16.451 | 2.232 | -7.304 |
| O7 | 181.3 | 63.2 | 77.4 | 13.577 | -1.946 | 6.410 |
| C8 | -58.8 | 68.1 | 96.3 | 1.484 | -0.062 | 0.269 |
| C9 | -51.4 | 0.9 | 232.6 | -0.279 | 0.069 | -0.033 |
| C10 | -17.1 | -146.9 | 218.8 | -0.024 | -0.029 | 0.019 |
| C11 | -183.3 | 18.9 | 306.4 | 0.012 | -0.074 | 0.149 |
| H12 | 24.1 | -204.7 | -549.0 | -0.007 | -0.018 | -0.013 |
| H13 | 224.1 | 120.7 | -369.4 | -0.028 | 0.000 | 0.034 |
| H14 | 55.7 | 172.3 | -355.9 | -0.019 | 0.034 | 0.009 |
| H15 | 183.1 | -36.2 | -167.2 | 0.158 | 0.042 | -0.070 |
| H16 | -97.0 | 170.3 | 104.8 | 0.218 | -0.027 | -0.059 |
| H17 | -129.0 | 16.2 | 30.4 | 0.339 | -0.030 | -0.150 |
| H18 | 28.1 | 49.6 | 289.4 | 0.006 | 0.012 | 0.042 |
| H19 | -11.6 | -194.6 | 316.7 | 0.015 | -0.006 | -0.007 |
| H20 | -94.1 | -198.5 | 161.0 | 0.031 | 0.022 | 0.008 |
| H21 | 78.8 | -161.0 | 169.2 | -0.003 | -0.032 | -0.006 |
| H22 | -207.7 | 124.3 | 319.5 | 0.006 | 0.007 | -0.012 |
| H23 | -265.0 | -27.9 | 251.2 | 0.006 | 0.006 | -0.010 |
| H24 | -179.2 | -27.3 | 405.1 | -0.029 | 0.007 | -0.006 |